Calculated tautomeric equilibria (gas phase, 298.15 K, ±1.9 kJ/mol)

| tautomer A | tautomer B | ΔH (A to B) (kJ/mol) | ΔG (A to B) (kJ/mol) |
| --- | --- | --- | --- |
| COCCSC(=O)CC=O | COCCSC(O)=CC=O | 12 | 18 |
| COCCSC(=O)CC=O | COCCSC(=O)C=CO | -14 | -9 |
| COCCSC(=O)CCF | COCCSC(O)=CCF | 64 | 65 |
| COCCSC(=O)CS | COCCSC(O)=CS | 56 | 60 |
| COCCSC(=O)CS | COCCSC(O)C=S | 90 | 94 |